**Calculated bond dissociation enthalpy by substituent (isolated molecules, 298.15 K, from a machine-learned potential, ±0.02 eV)**

substituent	molecule	product	bond dissociation enthalpy (eV)
methylthio	CSCC(O)CO	CSC[CH]O + [CH2]O	3.647
aminomethyl	NCCC(O)CO	NCC[CH]O + [CH2]O	3.649
methoxymethyl	COCCC(O)CO	COCC[CH]O + [CH2]O	3.656
fluoromethyl	OCC(O)CCF	[CH2]O + O[CH]CCF	3.660
propargyl	C#CCCC(O)CO	C#CCC[CH]O + [CH2]O	3.661
difluoromethyl	OCC(O)CC(F)F	[CH2]O + O[CH]CC(F)F	3.677
hydroxy	OCC(O)CO	[CH2]O + O[CH]CO	3.684
H	CC(O)CO	C[CH]O + [CH2]O	3.691
fluoro	OCC(O)CF	[CH2]O + O[CH]CF	3.691
isopropyl	CC(C)CC(O)CO	CC(C)C[CH]O + [CH2]O	3.691
vinyl	C=CCC(O)CO	C=CC[CH]O + [CH2]O	3.693
benzyl	OCC(O)CCc1ccccc1	[CH2]O + O[CH]CCc1ccccc1	3.695
cyclobutyl	OCC(O)CC1CCC1	[CH2]O + O[CH]CC1CCC1	3.699
acetyl	CC(=O)CC(O)CO	CC(=O)C[CH]O + [CH2]O	3.706
4-chlorophenyl	OCC(O)Cc1ccc(Cl)cc1	[CH2]O + O[CH]Cc1ccc(Cl)cc1	3.717
4-(trifluoromethyl)phenyl	OCC(O)Cc1ccc(C(F)(F)F)cc1	[CH2]O + O[CH]Cc1ccc(C(F)(F)F)cc1	3.720
ethynyl	C#CCC(O)CO	C#CC[CH]O + [CH2]O	3.726
dihydroxyboryl	OCC(O)CB(O)O	[CH2]O + O[CH]CB(O)O	3.735
propynyl	CC#CCC(O)CO	CC#CC[CH]O + [CH2]O	3.737
cyano	N#CCC(O)CO	N#CC[CH]O + [CH2]O	3.761

substituent	molecule	product	bond dissociation enthalpy (eV)
methyl	CCC(=O)OC(=O)CCF	C[CH]C(=O)OC(=O)CCF + [H]	4.012
bromo	O=C(CBr)OC(=O)CCF	O=C([CH]Br)OC(=O)CCF + [H]	4.025
benzyl	O=C(CCF)OC(=O)CCc1ccccc1	O=C([CH]Cc1ccccc1)OC(=O)CCF + [H]	4.061
chloromethyl	O=C(CCF)OC(=O)CCCl	O=C([CH]CCl)OC(=O)CCF + [H]	4.080
aminomethyl	NCCC(=O)OC(=O)CCF	NC[CH]C(=O)OC(=O)CCF + [H]	4.101
silyl	O=C(C[SiH3])OC(=O)CCF	O=C([CH][SiH3])OC(=O)CCF + [H]	4.149
nitro	O=C(CCF)OC(=O)C[N+](=O)[O-]	O=C([CH][N+](=O)[O-])OC(=O)CCF + [H]	4.196
H	CC(=O)OC(=O)CCF	[CH2]C(=O)OC(=O)CCF + [H]	4.232
methylsulfonyl	CS(=O)(=O)CC(=O)OC(=O)CCF	CS(=O)(=O)[CH]C(=O)OC(=O)CCF + [H]	4.295